Interaction energies, computed (isolated molecules, molecules kept rigid in the shapes that they have in contact, zero with the same shapes far apart, from a machine-learned potential, ±0.1 kcal/mol)

**PCC1CCC1 and trimethylamine (CN(C)C), C···N**

distance (Å): energy (kcal/mol)
- 3.19: -2.3
- 3.39: -3.8
- 3.59: -4.1
- 3.79: -3.9
- 3.99: -3.5
- 4.29: -2.7
- 4.59: -2.1
- 5.09: -1.3
- 5.59: -0.8
- 6.59: -0.3
- 7.59: -0.2
- 9.59: -0.1

**guanidinium (NC(N)=[NH2+]) and hydrogen chloride (Cl), H···Cl**

- 2.12: -4.9
- 2.32: -6.9
- 2.52: -7.3
- 2.72: -7.1
- 2.92: -6.5
- 3.22: -5.4
- 3.52: -4.4
- 4.02: -3.1
- 4.52: -2.2
- 5.52: -1.2
- 6.52: -0.8
- 8.52: -0.4

**CC(C)=C=O and fluorobenzene (Fc1ccccc1), C···C**

- 2.93: -1.5
- 3.13: -3.6
- 3.33: -4.1
- 3.53: -3.9
- 3.73: -3.3
- 4.03: -2.5
- 4.33: -1.8
- 4.83: -1.0
- 5.33: -0.6
- 6.33: -0.2
- 7.33: -0.1
- 9.33: 0.0